**Computed geometry (gas phase, Å, at the energy minimum)**

21
C7H10FNO2
H -1.4791 0.2269 -1.6769
C 0.8270 1.4378 -1.3828
H 1.9744 -0.1275 -0.4899
O 0.4403 0.4526 0.7479
H 0.4105 0.8599 3.2823
C 0.4146 2.6128 -0.9164
H 0.5005 -1.8016 -0.8316
H -3.0325 -1.7050 -1.7004
C 0.7350 -0.4906 1.6633
H 0.1029 2.7336 0.1098
C 0.9326 0.1734 -0.5873
F -1.5671 -3.0301 -1.1819
C -1.1217 -0.7662 -1.4521
C 0.1430 -0.1549 2.9977
O 1.3823 -1.4770 1.4150
C -1.9859 -1.7753 -1.4627
N 0.2453 -0.9061 -1.2205
H 0.4965 -0.8641 3.7369
H 0.3885 3.4781 -1.5619
H -0.9420 -0.2055 2.9263
H 1.1349 1.3288 -2.4149
SMILES: C=C[C@H](N/C=C\F)OC(C)=O

20
C6H8N2O4
C -1.0197 1.1804 -0.7330
C -0.2538 -1.1787 0.7102
H 0.5450 0.6174 1.5666
C 0.4459 0.9466 -0.5066
N 1.0299 0.4171 -1.8026
N 2.1367 -0.3845 0.7358
H -1.9065 -0.3387 1.8276
H 0.9714 1.8862 -0.3657
C -1.6903 -0.6736 0.8083
H -0.0051 -1.8026 1.5637
O 1.3058 -0.7681 -1.8767
C -1.9668 0.4552 -0.1372
H -2.3810 -1.4928 0.6091
H -0.1179 -1.7724 -0.1909
C 0.6804 0.0122 0.6663
H -1.2714 1.9818 -1.4128
O 2.9460 0.4529 0.3672
O 2.4076 -1.4753 1.1975
H -3.0031 0.7023 -0.3301
O 1.1469 1.2346 -2.6966
SMILES: O=[N+]([O-])[C@H]1C=CCC[C@H]1[N+](=O)[O-]

52
C17H28N6O
C -0.3231 3.1398 2.1412
H 2.2898 4.4234 0.4568
H -2.1719 0.1633 2.0830
H -0.7627 4.6577 -0.0334
C -1.3211 -0.6303 0.2326
H -0.4937 1.1279 -1.7574
C 1.6035 3.6390 0.7621
H 1.7626 1.5456 1.5418
H 3.2386 2.1797 0.6819
H -0.8235 2.5288 1.3784
C -1.3465 -0.4751 1.7689
N 3.4445 1.1977 -2.7733
H -1.1304 -4.6467 2.3233
C 2.1769 2.2848 0.8741
H -1.5233 -6.0047 0.2532
C 2.2884 1.4912 -2.1791
C -1.2782 -2.8644 -1.2268
C -1.7061 -4.3290 -1.0945
C -0.2261 5.1209 0.8063
C -1.5629 -4.1897 1.4309
H -1.0841 3.6402 2.7373
H -2.7991 -4.3761 -1.0816
C 0.0488 -0.3565 -0.3532
H -2.7781 -2.1920 0.1379
H 0.4390 5.8879 0.4114
N 3.2457 -0.0262 -3.2348
C 0.0579 0.1867 -1.7744
N 0.5466 4.1506 1.5661
H -0.4991 -0.5059 -2.4077
H -2.6489 -4.1907 1.5561
N -1.5272 -1.8361 2.3147
C 1.4258 0.3887 -2.3117
C -1.0910 -2.7598 1.2740
H 0.2433 2.4867 2.8002
O 1.0691 -0.5917 0.2547
H -1.7381 -2.4241 -2.1143
H 0.0036 -2.7615 1.1581
H -2.0485 0.0164 -0.2585
H -0.9899 -1.9536 3.1628
H 3.9581 -0.5228 -3.7365
H -0.4107 -0.0205 2.1000
H -0.9515 5.5998 1.4614
H -1.3757 -4.8923 -1.9681
H -0.1936 -2.8103 -1.3623
H -0.0747 -5.0253 0.1212
H 1.4416 3.4483 -2.1703
N 2.0634 -0.5653 -2.9896
C -1.6903 -2.1217 0.0332
N 1.3243 2.6305 -0.2712
C 2.0476 2.8096 -1.5234
H 3.0169 3.3043 -1.3822
C -1.1659 -4.9770 0.1806
SMILES: CN(C)[C@H]1C[N@]1Cc1n[nH]nc1CC(=O)[C@@H]1CN[C@H]2CCCC[C@H]12

30
C10H14ClF3O2
H 0.1613 -3.0085 -1.0766
F 2.1568 2.2788 3.0683
C 0.2517 -1.6189 1.2685
H 0.0632 -1.2049 2.2545
C 0.0322 0.8567 0.6740
H 1.5232 1.3838 -1.5800
C -0.7401 -2.5027 -0.7279
H 0.4659 2.5681 -2.3155
C -0.8405 -2.5765 0.7904
H -1.2347 0.8291 -2.7760
H -1.5979 -2.9206 -1.2489
O 1.2160 1.2692 1.4125
H -1.5653 -0.5254 -0.8852
H -0.7245 -3.5748 1.2027
H 1.3571 -0.5223 -0.2293
C 0.3456 -0.5386 0.1737
H -0.8067 0.8303 1.3729
Cl 1.8096 -2.4999 1.4283
C -0.5813 -1.0108 -0.9672
C -0.2646 1.8624 -0.4358
O -0.0381 -0.7582 -2.2406
C -0.1695 0.5870 -2.6610
C 0.9965 1.9040 2.5637
H 0.2922 0.6194 -3.6458
H -0.0390 2.8532 -0.0458
C 0.4747 1.6313 -1.7545
H -1.3401 1.8491 -0.6300
F 0.3780 1.1297 3.4696
F 0.2265 2.9948 2.4241
H -1.8081 -2.1847 1.1170
SMILES: FC(F)(F)O[C@H]1CCCO[C@H]2CC[C@@H](Cl)[C@@H]21